Calculated vibrations (isolated molecules, harmonic):

[SiH3][C@H]1O[C@@H]1c1ccco1, C6H8O2Si

Frequencies (harmonic, cm-1): 48, 84, 112, 138, 213, 247, 339, 453, 588, 609, 623, 672, 745, 747, 804, 828, 857, 882, 897, 918, 939, 959, 965, 968, 1023, 1093, 1106, 1134, 1170, 1237, 1244, 1264, 1312, 1398, 1469, 1550, 1647, 2257, 2266, 2271, 3114, 3133, 3264, 3277, 3296
Zero-point energy: 77.4 kcal/mol
Entropy at 298.15 K (vibrations below 60 cm^-1 counted as 60): 395.2 J/(mol K)
Rotational constants (GHz): 4.501, 0.672, 0.623

[SiH3][C@H]1O[C@H]1c1ccncc1, C7H9NOSi

Frequencies (harmonic, cm-1): 40, 71, 89, 168, 205, 246, 345, 384, 417, 539, 568, 591, 675, 678, 734, 752, 803, 858, 871, 895, 933, 940, 959, 967, 984, 1007, 1007, 1064, 1088, 1103, 1132, 1217, 1240, 1252, 1292, 1344, 1359, 1428, 1450, 1533, 1609, 1651, 2255, 2265, 2291, 3091, 3124, 3172, 3175, 3189, 3213
Zero-point energy: 89.0 kcal/mol
Entropy at 298.15 K (vibrations below 60 cm^-1 counted as 60): 407.2 J/(mol K)
Rotational constants (GHz): 2.203, 0.731, 0.694

c1cc([C@H]2O[C@@H]2c2ccncc2)ccn1, C12H10N2O

Frequencies (harmonic, cm-1): 35, 49, 55, 92, 156, 212, 232, 333, 374, 384, 384, 429, 529, 541, 625, 627, 674, 676, 752, 755, 812, 816, 851, 872, 889, 891, 906, 925, 983, 984, 1006, 1006, 1008, 1008, 1087, 1087, 1101, 1103, 1117, 1127, 1209, 1233, 1240, 1244, 1254, 1273, 1282, 1341, 1357, 1381, 1435, 1444, 1476, 1533, 1534, 1612, 1615, 1649, 1652, 3129, 3135, 3174, 3174, 3176, 3177, 3193, 3193, 3205, 3206
Zero-point energy: 123.0 kcal/mol
Entropy at 298.15 K (vibrations below 60 cm^-1 counted as 60): 447.7 J/(mol K)
Rotational constants (GHz): 2.026, 0.259, 0.254